Calculated positions (Å) and forces (kcal/mol/Å, ±0.2), distorted molecules. Atoms in the order of the SMILES, hydrogens last

# COC(=O)/C(O)=C\C(=O)CC(=O)O

Energy above the relaxed shape: 11.6 kcal/mol

atom x y z Fx Fy Fz
C1 -0.458 1.457 -1.924 52.4 61.5 -4.6
O2 0.149 0.566 -1.007 -14.5 -4.5 12.5
C3 1.407 0.824 -0.738 -9.1 -64.1 29.9
O4 2.099 1.629 -1.250 26.4 42.1 -20.5
C5 2.000 -0.182 0.248 1.7 7.5 10.9
O6 3.337 -0.007 0.353 -25.0 -61.4 46.1
C7 1.378 -1.140 0.983 4.1 20.2 -22.8
C8 -0.072 -1.430 1.004 9.5 75.9 22.8
O9 -0.481 -2.532 0.872 -22.7 -63.9 -10.7
C10 -1.064 -0.302 1.420 -4.7 -39.2 -42.4
C11 -2.287 -0.262 0.481 -0.6 48.7 18.5
O12 -2.808 0.782 0.166 10.6 0.8 -0.3
O13 -2.817 -1.390 0.121 -6.8 -29.9 -7.1
H14 -0.257 2.544 -1.615 -7.4 -36.9 -7.7
H15 -1.476 1.291 -1.947 -44.3 -14.0 1.7
H16 0.027 1.315 -2.882 -4.0 0.2 -6.1
H17 3.604 0.671 -0.199 15.4 52.6 -44.2
H18 1.977 -1.826 1.549 7.0 -4.2 3.1
H19 -0.620 0.645 1.412 12.0 28.4 3.5
H20 -1.429 -0.566 2.388 -3.8 -3.3 18.0
H21 -2.236 -2.083 0.453 3.7 -16.5 -0.6

Bond to hydrogen, length, relaxed length, force on H away from its neighbour:
C1–H14 1.148 1.086 -38.3
C1–H15 1.032 1.082 45.9
C1–H16 1.083 1.086 3.6
O6–H17 0.914 0.970 70.2
C7–H18 1.072 1.083 8.2
C10–H19 1.046 1.082 30.8
C10–H20 1.068 1.094 18.4
O13–H21 0.963 0.975 13.9

# C=C[C@@H](S/C=C\C(=C)C)C(F)F

Energy above the relaxed shape: 50.3 kcal/mol

atom x y z Fx Fy Fz
C1 3.083 1.643 0.321 -0.5 2.2 0.6
C2 2.723 0.376 0.129 -1.1 -2.3 0.1
C3 1.786 -0.347 1.038 -1.2 16.6 0.0
S4 0.259 -0.856 0.178 6.6 -71.5 -5.5
C5 -0.667 0.489 -0.074 247.2 88.0 113.4
C6 -1.683 1.054 -0.458 -178.5 31.4 -73.1
C7 -2.745 0.206 -0.992 -30.5 10.5 -12.5
C8 -3.891 0.785 -1.390 -0.4 -5.8 -0.9
C9 -2.549 -1.277 -1.101 0.6 1.9 1.1
C10 2.392 -1.607 1.627 -2.1 -3.7 -1.6
F11 2.796 -2.446 0.640 0.2 0.1 0.1
F12 3.490 -1.283 2.352 -1.7 1.2 -1.0
H13 2.728 2.207 1.174 0.1 -0.5 -0.3
H14 3.750 2.146 -0.364 -0.2 -0.2 -0.1
H15 3.083 -0.182 -0.726 0.1 0.1 0.1
H16 1.501 0.285 1.880 -0.3 1.0 0.2
H17 0.179 1.531 0.350 -46.7 -66.1 -24.0
H18 -1.907 2.115 -0.453 9.7 -3.5 3.8
H19 -4.702 0.198 -1.796 -1.2 0.6 -0.3
H20 -4.033 1.853 -1.315 -0.1 0.9 0.0
H21 -1.684 -1.515 -1.721 0.2 -0.4 -0.3
H22 -2.378 -1.726 -0.121 -0.1 -0.4 -0.1
H23 -3.427 -1.743 -1.543 0.0 0.1 0.1
H24 1.700 -2.147 2.271 -0.2 -0.3 0.2

Bond to hydrogen, length, relaxed length, force on H away from its neighbour:
C1–H13 1.082 1.082 -0.5
C1–H14 1.080 1.080 -0.2
C2–H15 1.083 1.083 -0.1
C3–H16 1.091 1.091 0.8
C5–H17 1.408 1.083 -84.2
C6–H18 1.084 1.084 -5.4
C8–H19 1.080 1.080 0.7
C8–H20 1.080 1.080 0.9
C9–H21 1.091 1.091 0.4
C9–H22 1.091 1.091 0.1
C9–H23 1.088 1.088 -0.1
C10–H24 1.089 1.089 0.4

# CCOC(=S)CC(F)F

Energy above the relaxed shape: 27.3 kcal/mol

atom x y z Fx Fy Fz
C1 -0.056 -2.043 2.056 20.9 -112.6 -58.6
C2 0.295 -1.765 0.590 -105.3 11.3 5.0
O3 -0.285 -0.446 0.355 19.4 24.4 -18.8
C4 -0.104 0.139 -0.854 -24.3 -52.8 16.3
S5 0.513 -0.663 -2.163 -0.4 18.2 13.9
C6 -0.763 1.477 -0.856 84.1 -23.9 -133.8
C7 0.354 2.455 -1.194 -13.0 16.9 80.4
F8 -0.153 3.672 -1.218 -26.4 42.4 -13.7
F9 1.229 2.545 -0.109 0.4 -21.2 -18.0
H10 0.416 -1.438 2.729 31.8 37.8 35.4
H11 0.367 -3.177 2.185 -27.3 59.6 4.3
H12 -1.112 -2.032 2.224 -12.5 -2.6 -0.7
H13 1.281 -1.735 0.346 66.0 -0.3 -10.4
H14 -0.259 -2.387 -0.168 17.4 -0.5 24.5
H15 -1.407 1.540 -1.737 -5.2 -3.8 5.9
H16 -1.224 1.712 -0.030 -51.3 28.0 101.8
H17 0.876 2.329 -2.081 25.7 -21.1 -33.6

Bond to hydrogen, length, relaxed length, force on H away from its neighbour:
C1–H10 1.021 1.087 60.5
C1–H11 1.217 1.089 -64.6
C1–H12 1.069 1.087 12.2
C2–H13 1.016 1.090 66.5
C2–H14 1.126 1.089 -24.8
C6–H15 1.093 1.089 -1.9
C6–H16 0.975 1.088 117.3
C7–H17 1.037 1.088 44.2